## Geometry of Cc1cc(CC(C)C)cc2c([C@@H](Br)OC(F)(F)F)csc12, C15H16BrF3OS, computed (isolated molecules, Å, at the energy minimum)

37
C15H16BrF3OS
H -2.2875 1.1039 1.1692
C 2.3423 -0.6841 -2.6905
C 1.9973 2.9212 -4.2856
H 0.0410 -4.4892 -1.1846
C -0.3040 0.2398 -0.2913
H 1.2812 -4.3106 0.0486
H 0.6044 2.1133 -2.4718
Br 2.3253 2.6420 -0.7766
C 1.5524 0.2310 -2.0694
C -1.0694 -0.5382 0.5579
C 0.0538 -2.5731 -0.2216
H -3.5710 0.0605 3.7914
H -0.4056 -4.5295 0.5243
C -0.3083 0.9850 3.0815
F 2.8773 3.0186 -5.2602
C 1.5953 1.6869 -2.3395
C -2.6725 0.6749 3.8546
H -1.4876 -2.5333 1.2450
C 0.2501 -4.0585 -0.2041
H -2.9981 -0.4756 1.4662
O 2.4109 1.9354 -3.4601
H 0.0346 1.0101 4.1156
S 2.0494 -2.2959 -2.1650
H -2.3501 0.6996 4.8953
F 1.8962 4.0969 -3.6736
H 0.5013 0.5992 2.4633
H 3.0887 -0.4877 -3.4414
C 0.8194 -1.7594 -1.0675
C 0.6542 -0.3674 -1.1173
C -1.5688 0.1402 2.9517
C -0.8784 -1.9344 0.5775
H -0.4341 1.3148 -0.3000
F 0.8005 2.6545 -4.8157
H -1.3318 -0.8830 3.2605
H -0.5069 2.0131 2.7699
C -2.0612 0.0864 1.4993
H -2.9406 1.6927 3.5642

Rotational constants (GHz): 0.312, 0.143, 0.112